## Calculated geometry and vibrations (gas phase, Å, at the energy minimum)

### CCC/C(=N/COC)OC, C7H15NO2

25
CCC/C(=N/COC)OC
C 0.1684 3.3743 -0.6028
C 0.4159 1.9429 -0.1496
C -0.8127 1.0742 -0.3608
C -0.6155 -0.3488 0.0747
N 0.4775 -0.7506 0.5657
C 0.5683 -2.1402 0.9549
O 1.7840 -2.4037 1.5959
C 2.8886 -2.2199 0.7377
O -1.6530 -1.2261 -0.0697
C -2.8859 -0.7743 -0.6127
H 1.0519 3.9919 -0.4505
H -0.6529 3.8263 -0.0455
H -0.0875 3.4147 -1.6622
H 1.2546 1.5088 -0.6924
H 0.6937 1.9172 0.9031
H -1.0951 1.0861 -1.4174
H -1.6636 1.4979 0.1803
H -0.2128 -2.4016 1.6679
H 0.4632 -2.7790 0.0676
H 2.9686 -1.1807 0.4167
H 2.8031 -2.8597 -0.1476
H 3.7765 -2.5008 1.2964
H -3.3398 -0.0037 0.0085
H -3.5325 -1.6452 -0.6304
H -2.7630 -0.4001 -1.6279

Frequencies (harmonic, cm-1): 33, 55, 75, 95, 106, 135, 174, 201, 207, 243, 251, 318, 338, 374, 484, 555, 589, 631, 755, 856, 888, 930, 974, 1054, 1072, 1078, 1124, 1129, 1137, 1177, 1179, 1183, 1193, 1232, 1249, 1263, 1321, 1335, 1337, 1410, 1418, 1423, 1472, 1473, 1487, 1490, 1496, 1498, 1509, 1513, 1514, 1516, 1524, 1748, 2971, 2996, 3022, 3033, 3044, 3057, 3067, 3077, 3088, 3092, 3118, 3118, 3120, 3142, 3158
Zero-point energy: 138.6 kcal/mol
Entropy at 298.15 K (vibrations below 60 cm^-1 counted as 60): 467.3 J/(mol K)
Rotational constants (GHz): 1.469, 0.777, 0.529

### NC(=O)CC=C=Cc1cccs1, C9H9NOS

21
NC(=O)CC=C=Cc1cccs1
N -2.2582 1.1055 1.2778
C -1.9887 2.4258 1.1263
O -2.7998 3.2975 1.3689
C -0.5990 2.7554 0.5956
C 0.4888 1.8280 1.0645
C 1.1109 0.9815 0.2853
C 1.6971 0.1102 -0.5051
C 1.2183 -1.2490 -0.7185
C 1.6999 -2.1711 -1.6104
C 0.9901 -3.4022 -1.5731
C -0.0170 -3.3958 -0.6532
S -0.1014 -1.8991 0.1797
H -1.5969 0.3987 1.0154
H -3.1884 0.8412 1.5438
H -0.3936 3.7782 0.9040
H -0.6557 2.7386 -0.4932
H 0.7578 1.8672 2.1153
H 2.5931 0.3958 -1.0441
H 2.5301 -1.9667 -2.2697
H 1.2171 -4.2513 -2.1982
H -0.7042 -4.1882 -0.4111

Frequencies (harmonic, cm-1): 24, 33, 50, 75, 111, 163, 249, 258, 286, 336, 399, 457, 498, 508, 556, 573, 594, 656, 675, 685, 706, 758, 766, 840, 871, 879, 903, 916, 923, 1034, 1061, 1097, 1099, 1126, 1210, 1222, 1242, 1292, 1317, 1373, 1379, 1443, 1470, 1490, 1579, 1622, 1767, 2010, 3066, 3124, 3140, 3156, 3212, 3228, 3257, 3600, 3738
Zero-point energy: 100.2 kcal/mol
Entropy at 298.15 K (vibrations below 60 cm^-1 counted as 60): 460.6 J/(mol K)
Rotational constants (GHz): 1.906, 0.396, 0.342